**Electron affinities of radicals (calculated, isolated molecules, 298.15 K, machine-learned potential, ±2 kJ/mol)**

radical: anion, electron affinity (kJ/mol)
- CCN(c1cnc(C(C)C[N]N)nn1)c1cnns1: CCN(c1cnc(C(C)C[N-]N)nn1)c1cnns1, 130.8
- CCN(c1cnc(C(C)CN[NH])nn1)c1cnns1: CCN(c1cnc(C(C)CN[NH-])nn1)c1cnns1, 140.1
- CO[C]1CC(CN)CCC1=O: CO[C-]1CC(CN)CCC1=O, 131.9
- COC1CC(C[NH])CCC1=O: COC1CC(C[NH-])CCC1=O, 102.8
- COC1CC(CN)C[CH]C1=O: COC1CC(CN)C[CH-]C1=O, 185.8